Calculated electron affinities of radicals (gas phase, 298.15 K, machine-learned potential, ±0.02 eV):

{"radical": "CC(=O)[CH]c1ccc(OC(C)=O)[nH]1", "anion": "CC(=O)[CH-]c1ccc(OC(C)=O)[nH]1", "electron_affinity_ev": 1.972}
{"radical": "[CH2]C(=O)Cc1ccc(OC(C)=O)[nH]1", "anion": "[CH2-]C(=O)Cc1ccc(OC(C)=O)[nH]1", "electron_affinity_ev": 2.480}
{"radical": "CC(=O)CC1=CC=C(OC(C)=O)[N]1", "anion": "CC(=O)Cc1ccc(OC(C)=O)[n-]1", "electron_affinity_ev": 2.502}